# Tautomeric equilibria, computed (isolated molecules, 298.15 K, ±3 kJ/mol)

tautomer A: tautomer B | ΔH (A to B) (kJ/mol) | ΔG (A to B) (kJ/mol)
COC(=O)COC1=CC=CC(=O)C1: COC(=O)COc1cccc(O)c1 | -61 | -58
COC(O)=COC1=CC=CC(=O)C1: COC(=O)COc1cccc(O)c1 | -175 | -172
COC(O)=COc1cccc(O)c1: COC(=O)COc1cccc(O)c1 | -105 | -103
COC(O)=COc1cccc(OC(C)=O)c1: COC(=O)COc1cccc(OC(C)=O)c1 | -103 | -100
C=C(O)Oc1cccc(OCC(=O)OC)c1: COC(=O)COc1cccc(OC(C)=O)c1 | -101 | -103
C=C(O)Oc1cccc(OC=C(O)OC)c1: COC(=O)COc1cccc(OC(C)=O)c1 | -206 | -208
COC(O)=COc1cccc(S(C)(=O)=O)c1: COC(=O)COc1cccc(S(C)(=O)=O)c1 | -104 | -105